Bond dissociation enthalpies, computed (isolated molecules, 298.15 K, ±0.02 eV):

NC(=O)c1ccncc1N:

bond: radicals formed | bond dissociation enthalpy (eV)
C-N: amino radical, [NH2] + Nc1cnccc1[C]=O | 4.288
C-C: N[C]=O + Nc1[c]ccnc1 | 4.472
C-N: NC(=O)c1[c]cncc1 + amino radical, [NH2] | 4.605
N-H: [NH]C(=O)c1ccncc1N + hydrogen atom, [H] | 4.811
C-H: NC(=O)c1[c]cncc1N + hydrogen atom, [H] | 4.784
C-H: NC(=O)c1c[c]ncc1N + hydrogen atom, [H] | 4.731
C-H: NC(=O)c1ccn[c]c1N + hydrogen atom, [H] | 4.609
N-H: [NH]c1cnccc1C(N)=O + hydrogen atom, [H] | 3.938

NC(=O)c1ccncc1S:

C-N: amino radical, [NH2] + O=[C]c1ccncc1S | 4.304
C-C: N[C]=O + Sc1[c]ccnc1 | 4.319
C-S: NC(=O)c1[c]cncc1 + sulfanyl radical, [SH] | 3.742
N-H: [NH]C(=O)c1ccncc1S + hydrogen atom, [H] | 4.846
C-H: NC(=O)c1[c]cncc1S + hydrogen atom, [H] | 4.799
C-H: NC(=O)c1c[c]ncc1S + hydrogen atom, [H] | 4.699
C-H: NC(=O)c1ccn[c]c1S + hydrogen atom, [H] | 4.674
S-H: NC(=O)c1ccncc1[S] + hydrogen atom, [H] | 3.526

NC(=O)c1cnccc1C=O:

C-N: amino radical, [NH2] + O=[C]c1cnccc1C=O | 4.269
C-C: N[C]=O + O=Cc1[c]cncc1 | 4.354
C-C: NC(=O)c1[c]ccnc1 + formyl radical, [CH]=O | 4.029
N-H: [NH]C(=O)c1cnccc1C=O + hydrogen atom, [H] | 4.860
C-H: NC(=O)c1[c]nccc1C=O + hydrogen atom, [H] | 4.576
C-H: NC(=O)c1cn[c]cc1C=O + hydrogen atom, [H] | 4.693
C-H: NC(=O)c1cnc[c]c1C=O + hydrogen atom, [H] | 4.961
C-H: NC(=O)c1cnccc1[C]=O + hydrogen atom, [H] | 3.985

NC(=O)c1cnccc1CO:

C-N: amino radical, [NH2] + O=[C]c1cnccc1CO | 4.358
C-C: N[C]=O + OCc1[c]cncc1 | 4.469
C-C: NC(=O)c1[c]ccnc1 + [CH2]O | 4.341
C-O: [CH2]c1ccncc1C(N)=O + hydroxyl radical, [OH] | 3.710
N-H: [NH]C(=O)c1cnccc1CO + hydrogen atom, [H] | 4.890
C-H: NC(=O)c1[c]nccc1CO + hydrogen atom, [H] | 4.553
C-H: NC(=O)c1cn[c]cc1CO + hydrogen atom, [H] | 4.673
C-H: NC(=O)c1cnc[c]c1CO + hydrogen atom, [H] | 4.929
C-H: NC(=O)c1cnccc1[CH]O + hydrogen atom, [H] | 3.408
O-H: NC(=O)c1cnccc1C[O] + hydrogen atom, [H] | 4.651